# Bond lengths and angles (calculated, gas phase, atoms numbered as in the SMILES, hydrogens last)

## N[C@@H]1C[C@@]2(/C=C/COc3nnsn3)CCCC[C@H]2N1

bond: length (Å)
N1-C2: 1.449
C2-C3: 1.538
C3-C4: 1.533
C4-C5: 1.497
C5=C6: 1.334
C6-C7: 1.490
C7-O8: 1.454
O8-C9: 1.324
C9:N10: 1.374
N10:N11: 1.295
N11:S12: 1.652
S12:N13: 1.614
C4-C14: 1.532
C14-C15: 1.527
C15-C16: 1.524
C16-C17: 1.526
C17-C18: 1.520
C18-N19: 1.466
N19-C2: 1.478
C18-C4: 1.550
N13:C9: 1.318
N1-H20: 1.012
N1-H21: 1.013
C2-H22: 1.091
C3-H23: 1.093
C3-H24: 1.089
C5-H25: 1.088
C6-H26: 1.083
C7-H27: 1.086
C7-H28: 1.088
C14-H29: 1.094
C14-H30: 1.092
C15-H31: 1.091
C15-H32: 1.092
C16-H33: 1.095
C16-H34: 1.091
C17-H35: 1.091
C17-H36: 1.094
C18-H37: 1.096
N19-H38: 1.010

angle: value (degrees)
N1-C2-C3: 109.9
N1-C2-N19: 115.2
C3-C2-N19: 105.5
C2-C3-C4: 105.3
C3-C4-C5: 111.2
C3-C4-C14: 110.7
C3-C4-C18: 99.5
C5-C4-C14: 113.9
C5-C4-C18: 110.3
C14-C4-C18: 110.4
C4-C5-C6: 127.9
C5-C6-C7: 122.2
C6-C7-O8: 109.9
C7-O8-C9: 115.9

## N[C@@H]1C[C@]2(/C=C/COc3nnsn3)CCCC[C@H]2N1

bond: length (Å)
N1-C2: 1.450
C2-C3: 1.543
C3-C4: 1.537
C4-C5: 1.509
C5=C6: 1.333
C6-C7: 1.487
C7-O8: 1.446
O8-C9: 1.320
C9:N10: 1.377
N10:N11: 1.288
N11:S12: 1.659
S12:N13: 1.624
C4-C14: 1.523
C14-C15: 1.534
C15-C16: 1.532
C16-C17: 1.532
C17-C18: 1.512
C18-N19: 1.456
N19-C2: 1.485
C18-C4: 1.535
N13:C9: 1.315
N1-H20: 1.012
N1-H21: 1.011
C2-H22: 1.090
C3-H23: 1.088
C3-H24: 1.093
C5-H25: 1.086
C6-H26: 1.083
C7-H27: 1.090
C7-H28: 1.091
C14-H29: 1.091
C14-H30: 1.094
C15-H31: 1.091
C15-H32: 1.091
C16-H33: 1.094
C16-H34: 1.090
C17-H35: 1.092
C17-H36: 1.092
C18-H37: 1.105
N19-H38: 1.011

angle: value (degrees)
N1-C2-C3: 110.1
N1-C2-N19: 116.8
C3-C2-N19: 104.2
C2-C3-C4: 104.9
C3-C4-C5: 107.9
C3-C4-C14: 116.7
C3-C4-C18: 98.7
C5-C4-C14: 113.5
C5-C4-C18: 110.7
C14-C4-C18: 108.3
C4-C5-C6: 126.5
C5-C6-C7: 122.1
C6-C7-O8: 107.5
C7-O8-C9: 115.1

## NC(=O)c1cc(Cl)ccc1C1CC1

bond: length (Å)
N1-C2: 1.364
C2=O3: 1.215
C2-C4: 1.500
C4:C5: 1.393
C5:C6: 1.388
C6-Cl7: 1.731
C6:C8: 1.385
C8:C9: 1.391
C9:C10: 1.393
C10-C11: 1.489
C11-C12: 1.500
C12-C13: 1.505
C10:C4: 1.404
C13-C11: 1.504
N1-H14: 1.002
N1-H15: 1.004
C5-H16: 1.081
C8-H17: 1.080
C9-H18: 1.081
C11-H19: 1.080
C12-H20: 1.080
C12-H21: 1.079
C13-H22: 1.079
C13-H23: 1.080

angle: value (degrees)
N1-C2-O3: 122.4
N1-C2-C4: 114.8
O3-C2-C4: 122.8
C2-C4-C5: 118.9
C2-C4-C10: 120.3
C5-C4-C10: 120.7
C4-C5-C6: 119.7
C5-C6-Cl7: 119.4
C5-C6-C8: 120.7
Cl7-C6-C8: 119.8
C6-C8-C9: 119.0
C8-C9-C10: 121.9
C9-C10-C11: 120.9
C9-C10-C4: 117.9

## CO[C@@H]1O[C@H](OC(=O)c2c[nH]nn2)S[C@]1(S)C#N

bond: length (Å)
C1-O2: 1.425
O2-C3: 1.372
C3-O4: 1.414
O4-C5: 1.375
C5-O6: 1.428
O6-C7: 1.338
C7=O8: 1.208
C7-C9: 1.466
C9:C10: 1.373
C10:N11: 1.342
N11:N12: 1.349
N12:N13: 1.295
C5-S14: 1.830
S14-C15: 1.823
C15-S16: 1.822
C15-C17: 1.458
C17#N18: 1.157
C15-C3: 1.544
N13:C9: 1.365
C1-H19: 1.084
C1-H20: 1.092
C1-H21: 1.088
C3-H22: 1.093
C5-H23: 1.085
C10-H24: 1.073
N11-H25: 1.005
S16-H26: 1.342

angle: value (degrees)
C1-O2-C3: 113.6
O2-C3-O4: 113.9
O2-C3-C15: 107.7
O4-C3-C15: 105.7
C3-O4-C5: 111.5
O4-C5-O6: 107.8
O4-C5-S14: 108.6
O6-C5-S14: 111.7
C5-O6-C7: 114.0
O6-C7-O8: 123.7
O6-C7-C9: 112.3
O8-C7-C9: 123.9
C7-C9-C10: 126.4
C7-C9-N13: 124.7

## O=[N+]([O-])[C@@H]1CSC[C@@H]2CCC[C@H]21

bond: length (Å)
O1=N2: 1.223
N2-O3: 1.221
N2-C4: 1.505
C4-C5: 1.524
C5-S6: 1.805
S6-C7: 1.812
C7-C8: 1.514
C8-C9: 1.528
C9-C10: 1.546
C10-C11: 1.548
C11-C12: 1.526
C12-C4: 1.514
C12-C8: 1.528
C4-H13: 1.088
C5-H14: 1.089
C5-H15: 1.089
C7-H16: 1.092
C7-H17: 1.090
C8-H18: 1.096
C9-H19: 1.092
C9-H20: 1.089
C10-H21: 1.088
C10-H22: 1.088
C11-H23: 1.089
C11-H24: 1.092
C12-H25: 1.096

angle: value (degrees)
O1-N2-O3: 125.2
O1-N2-C4: 117.2
O3-N2-C4: 117.6
N2-C4-C5: 108.6
N2-C4-C12: 108.9
C5-C4-C12: 111.5
C4-C5-S6: 111.3
C5-S6-C7: 98.6
S6-C7-C8: 111.0
C7-C8-C9: 116.4
C7-C8-C12: 112.7
C9-C8-C12: 101.7
C8-C9-C10: 104.5
C9-C10-C11: 106.0